Conformers (computed, gas phase, atoms numbered as in the SMILES, hydrogens last, ±0.1 kcal/mol):

**C[P@](CCC[C@H]1Cc2cnncc21)c1cc(C(=O)O)cs1**

conformer: shape, ΔE (kcal/mol)
- 1: C1-P2-C3-C4 -156°; P2-C3-C4-C5 -54°; C3-C4-C5-C6 172°; C4-C5-C6-C7 -164°; C1-P2-C14-C15 47°, 0.00
- 2: C1-P2-C3-C4 -173°; P2-C3-C4-C5 -67°; C3-C4-C5-C6 -179°; C4-C5-C6-C7 72°; C1-P2-C14-C15 -145°, 1.62
- 3: C1-P2-C3-C4 -170°; P2-C3-C4-C5 -177°; C3-C4-C5-C6 -65°; C4-C5-C6-C7 -42°; C1-P2-C14-C15 -138°, 1.80
- 4: C1-P2-C3-C4 76°; P2-C3-C4-C5 -180°; C3-C4-C5-C6 -62°; C4-C5-C6-C7 -166°; C1-P2-C14-C15 -127°, 2.25
- 5: C1-P2-C3-C4 79°; P2-C3-C4-C5 71°; C3-C4-C5-C6 -177°; C4-C5-C6-C7 74°; C1-P2-C14-C15 -126°, 2.59

**C[P@](CCC[C@@H]1Cc2cnncc21)c1cc(C(=O)O)cs1**

- 1: C1-P2-C3-C4 -44°; P2-C3-C4-C5 -172°; C3-C4-C5-C6 60°; C4-C5-C6-C7 159°; C1-P2-C14-C15 -162°, 0.00
- 2: C1-P2-C3-C4 -159°; P2-C3-C4-C5 -58°; C3-C4-C5-C6 175°; C4-C5-C6-C7 -72°; C1-P2-C14-C15 -144°, 0.01
- 3: C1-P2-C3-C4 -170°; P2-C3-C4-C5 179°; C3-C4-C5-C6 63°; C4-C5-C6-C7 165°; C1-P2-C14-C15 -138°, 0.72
- 4: C1-P2-C3-C4 -166°; P2-C3-C4-C5 99°; C3-C4-C5-C6 -172°; C4-C5-C6-C7 59°; C1-P2-C14-C15 -158°, 1.30
- 5: C1-P2-C3-C4 -55°; P2-C3-C4-C5 -179°; C3-C4-C5-C6 179°; C4-C5-C6-C7 170°; C1-P2-C14-C15 -168°, 1.30

**C[P@](CCCC[C@H]1C[C@H]2CCOC[C@H]2CS1)c1nn[nH]n1**

- 1: C1-P2-C3-C4 175°; P2-C3-C4-C5 -176°; C3-C4-C5-C6 178°; C4-C5-C6-C7 -175°; C5-C6-C7-C8 178°, 0.00
- 2: C1-P2-C3-C4 76°; P2-C3-C4-C5 60°; C3-C4-C5-C6 54°; C4-C5-C6-C7 55°; C5-C6-C7-C8 66°, 1.24
- 3: C1-P2-C3-C4 178°; P2-C3-C4-C5 159°; C3-C4-C5-C6 -73°; C4-C5-C6-C7 -94°; C5-C6-C7-C8 50°, 1.91
- 4: C1-P2-C3-C4 79°; P2-C3-C4-C5 70°; C3-C4-C5-C6 -173°; C4-C5-C6-C7 -68°; C5-C6-C7-C8 -42°, 3.20
- 5: C1-P2-C3-C4 -48°; P2-C3-C4-C5 -179°; C3-C4-C5-C6 179°; C4-C5-C6-C7 -177°; C5-C6-C7-C8 -53°, 3.58

**C[P@](CCCC[C@H]1C[C@@H]2CCOC[C@H]2CS1)c1nn[nH]n1**

- 1: C1-P2-C3-C4 -68°; P2-C3-C4-C5 -97°; C3-C4-C5-C6 163°; C4-C5-C6-C7 171°; C5-C6-C7-C8 44°; hydrogen bond N20-H···O12 1.82 Å, 0.00
- 2: C1-P2-C3-C4 96°; P2-C3-C4-C5 -64°; C3-C4-C5-C6 -65°; C4-C5-C6-C7 -176°; C5-C6-C7-C8 163°, 7.00
- 3: C1-P2-C3-C4 -167°; P2-C3-C4-C5 -177°; C3-C4-C5-C6 -55°; C4-C5-C6-C7 -48°; C5-C6-C7-C8 176°, 7.78
- 4: C1-P2-C3-C4 -172°; P2-C3-C4-C5 -168°; C3-C4-C5-C6 -179°; C4-C5-C6-C7 87°; C5-C6-C7-C8 -63°, 8.41
- 5: C1-P2-C3-C4 -42°; P2-C3-C4-C5 -171°; C3-C4-C5-C6 71°; C4-C5-C6-C7 -175°; C5-C6-C7-C8 170°, 10.88

**C[P@](CCCC[C@H]1C[C@@H]2CCOC[C@@H]2CS1)c1nn[nH]n1**

- 1: C1-P2-C3-C4 -36°; P2-C3-C4-C5 -75°; C3-C4-C5-C6 -62°; C4-C5-C6-C7 -164°; C5-C6-C7-C8 174°, 0.00
- 2: C1-P2-C3-C4 178°; P2-C3-C4-C5 -178°; C3-C4-C5-C6 -175°; C4-C5-C6-C7 -57°; C5-C6-C7-C8 -179°, 0.50
- 3: C1-P2-C3-C4 -33°; P2-C3-C4-C5 -64°; C3-C4-C5-C6 -175°; C4-C5-C6-C7 -179°; C5-C6-C7-C8 68°, 0.69
- 4: C1-P2-C3-C4 177°; P2-C3-C4-C5 175°; C3-C4-C5-C6 61°; C4-C5-C6-C7 178°; C5-C6-C7-C8 171°, 1.25
- 5: C1-P2-C3-C4 177°; P2-C3-C4-C5 175°; C3-C4-C5-C6 63°; C4-C5-C6-C7 172°; C5-C6-C7-C8 66°, 1.44

**C[P@](CCCO)[C@@H](CO)c1ccc[nH]1**

- 1: C1-P2-C3-C4 177°; P2-C3-C4-C5 -52°; C3-C4-C5-O6 71°; C4-C5-O6-H24 -75°; C1-P2-C7-C8 -166°; hydrogen bond O9-H···O6 1.90 Å, 0.00
- 2: C1-P2-C3-C4 -178°; P2-C3-C4-C5 -58°; C3-C4-C5-O6 77°; C4-C5-O6-H24 -70°; C1-P2-C7-C8 -73°, 1.09
- 3: C1-P2-C3-C4 129°; P2-C3-C4-C5 86°; C3-C4-C5-O6 -65°; C4-C5-O6-H24 -179°; C1-P2-C7-C8 173°; hydrogen bond O9-H···O6 1.98 Å; hydrogen bond N14-H···O9 2.16 Å, 1.27
- 4: C1-P2-C3-C4 71°; P2-C3-C4-C5 177°; C3-C4-C5-O6 -180°; C4-C5-O6-H24 -179°; C1-P2-C7-C8 -100°; hydrogen bond N14-H···O9 2.17 Å, 1.40
- 5: C1-P2-C3-C4 -175°; P2-C3-C4-C5 180°; C3-C4-C5-O6 -176°; C4-C5-O6-H24 -176°; C1-P2-C7-C8 -76°, 3.24